## Calculated acidities (gas phase, 298.15 K, ±0.5 kcal/mol)

### CC(N=[N+]=[N-])S(C)(=O)=O

ion formed                      atom  deprotonation enthalpy (kcal/mol)
[CH2-]S(=O)(=O)C(C)N=[N+]=[N-]  C     358.7
C[C-](N=[N+]=[N-])S(C)(=O)=O    C     360.3

### CCC1=NNCC1

ion formed     atom  deprotonation enthalpy (kcal/mol)
CCC1=N[N-]CC1  N     375.8

### OC1CNCOC1

ion formed    atom  deprotonation enthalpy (kcal/mol)
[O-]C1CNCOC1  O     368.7
OC1C[N-]COC1  N     375.2

### C#CC(C#N)NC(=O)c1ccccc1

ion formed                  atom  deprotonation enthalpy (kcal/mol)
C#CC(C#N)[N-]C(=O)c1ccccc1  N     334.5
C#C[C-](C#N)NC(=O)c1ccccc1  C     338.7
[C-]#CC(C#N)NC(=O)c1ccccc1  C     357.7